Enthalpies of homolysis (computed, gas phase, 298.15 K, some bonds left out, from a machine-learned potential, ±0.5 kcal/mol)

O=C(C=CO)CCF

bond: radicals formed | enthalpy of homolysis (kcal/mol)
- C-C: [CH2]C(=O)C=CO + [CH2]F | 85.4
- C-C: O=[C]C=CO + [CH2]CF | 88.3
- C-H: O=C([CH]CF)C=CO + [H] (hydrogen atom) | 92.9
- O-H: [O]C=CC(=O)CCF + [H] (hydrogen atom) | 94.8
- C-H: O=C(C=CO)C[CH]F + [H] (hydrogen atom) | 99.8
- C-C: O=[C]CCF + [CH]=CO | 108.2
- C-F: [CH2]CC(=O)C=CO + [F] (fluorine atom) | 112.1
- C-H: O=C([C]=CO)CCF + [H] (hydrogen atom) | 116.5
- C-O: [CH]=CC(=O)CCF + [OH] (hydroxyl radical) | 119.6

O=C(C=CO)CCO

- C-C: [CH2]C(=O)C=CO + [CH2]O | 82.7
- C-C: O=[C]C=CO + [CH2]CO | 90.5
- C-H: O=C([CH]CO)C=CO + [H] (hydrogen atom) | 93.4
- O-H: [O]C=CC(=O)CCO + [H] (hydrogen atom) | 94.7
- C-H: O=C(C=CO)C[CH]O + [H] (hydrogen atom) | 94.8
- C-O: [CH2]CC(=O)C=CO + [OH] (hydroxyl radical) | 96.0
- O-H: [O]CCC(=O)C=CO + [H] (hydrogen atom) | 107.6
- C-C: O=[C]CCO + [CH]=CO | 108.5
- C-H: O=C([C]=CO)CCO + [H] (hydrogen atom) | 116.5
- C-O: [CH]=CC(=O)CCO + [OH] (hydroxyl radical) | 119.7

O=C(C=CO)CCl

- C-Cl: [CH2]C(=O)C=CO + [Cl] (chlorine atom) | 75.5
- C-C: O=[C]C=CO + [CH2]Cl | 83.8
- C-H: O=C([CH]Cl)C=CO + [H] (hydrogen atom) | 89.5
- O-H: [O]C=CC(=O)CCl + [H] (hydrogen atom) | 94.8
- C-C: O=[C]CCl + [CH]=CO | 107.5
- C-H: O=C([C]=CO)CCl + [H] (hydrogen atom) | 116.7
- C-O: [CH]=CC(=O)CCl + [OH] (hydroxyl radical) | 120.3

O=C(C=CO)C[SiH3]

- C-Si: [CH2]C(=O)C=CO + [SiH3] | 81.9
- C-C: O=[C]C=CO + [CH2][SiH3] | 87.4
- Si-H: O=C(C=CO)C[SiH2] + [H] (hydrogen atom) | 93.0
- C-H: O=C([CH][SiH3])C=CO + [H] (hydrogen atom) | 94.2
- O-H: [O]C=CC(=O)C[SiH3] + [H] (hydrogen atom) | 94.8
- C-C: O=[C]C[SiH3] + [CH]=CO | 107.5
- C-H: O=C([C]=CO)C[SiH3] + [H] (hydrogen atom) | 116.1
- C-O: [CH]=CC(=O)C[SiH3] + [OH] (hydroxyl radical) | 119.5

O=C(O)CC(=O)C=CO

- C-C: [CH2]C(=O)O + O=[C]C=CO | 82.1
- C-C: O=[C]O + [CH2]C(=O)C=CO | 84.4
- C-H: O=C(O)[CH]C(=O)C=CO + [H] (hydrogen atom) | 90.6
- O-H: [O]C=CC(=O)CC(=O)O + [H] (hydrogen atom) | 93.9
- C-C: O=[C]CC(=O)O + [CH]=CO | 108.5
- C-O: O=[C]CC(=O)C=CO + [OH] (hydroxyl radical) | 109.3
- O-H: [O]C(=O)CC(=O)C=CO + [H] (hydrogen atom) | 110.4
- C-H: O=C(O)CC(=O)[C]=CO + [H] (hydrogen atom) | 117.3
- C-O: [CH]=CC(=O)CC(=O)O + [OH] (hydroxyl radical) | 119.7

C#CCC(=O)C=[N+]=[N-]

- C-C: C#C[CH2] + [N-]=[N+]=C[C]=O | 70.0
- C-H: C#C[CH]C(=O)C=[N+]=[N-] + [H] (hydrogen atom) | 86.4
- C-C: C#CC[C]=O + [CH]=[N+]=[N-] | 88.9
- C-H: C#CCC(=O)[C]=[N+]=[N-] + [H] (hydrogen atom) | 104.3
- C-C: [C]#C + [CH2]C(=O)C=[N+]=[N-] | 117.4
- C-H: [C]#CCC(=O)C=[N+]=[N-] + [H] (hydrogen atom) | 131.6

C#CCCC(=O)C=[N+]=[N-]

- C-C: C#C[CH2] + [CH2]C(=O)C=[N+]=[N-] | 73.2
- C-C: C#CC[CH2] + [N-]=[N+]=C[C]=O | 84.0
- C-C: C#CCC[C]=O + [CH]=[N+]=[N-] | 88.6
- C-H: C#C[CH]CC(=O)C=[N+]=[N-] + [H] (hydrogen atom) | 88.8
- C-H: C#CC[CH]C(=O)C=[N+]=[N-] + [H] (hydrogen atom) | 94.4
- C-H: C#CCCC(=O)[C]=[N+]=[N-] + [H] (hydrogen atom) | 104.9
- C-C: [C]#C + [CH2]CC(=O)C=[N+]=[N-] | 124.5
- C-H: [C]#CCCC(=O)C=[N+]=[N-] + [H] (hydrogen atom) | 133.2

C=CCC(=O)C=[N+]=[N-]

- C-C: [CH2]C=C (allyl radical) + [N-]=[N+]=C[C]=O | 67.9
- C-H: C=C[CH]C(=O)C=[N+]=[N-] + [H] (hydrogen atom) | 81.4
- C-C: C=CC[C]=O + [CH]=[N+]=[N-] | 88.2
- C-C: [CH]=C (vinyl radical) + [CH2]C(=O)C=[N+]=[N-] | 94.3
- C-H: C=CCC(=O)[C]=[N+]=[N-] + [H] (hydrogen atom) | 104.9
- C-H: C=[C]CC(=O)C=[N+]=[N-] + [H] (hydrogen atom) | 108.9
- C-H: [CH]=CCC(=O)C=[N+]=[N-] + [H] (hydrogen atom) | 111.8